Calculated tautomers (isolated molecules, 298.15 K, machine-learned potential, ±2 kJ/mol)

tautomer A: tautomer B, ΔH (A to B) (kJ/mol), ΔG (A to B) (kJ/mol)
CC(=O)Oc1cc(CN)no1: C=C(O)Oc1cc(CN)no1, 109.6, 111.0
CC(=O)Oc1cc(CN)on1: C=C(O)Oc1cc(CN)on1, 95.0, 99.1
CC(=O)Oc1cc(CO)no1: C=C(O)Oc1cc(CO)no1, 110.1, 112.1